Computed hydration of the carbonyl group with O by substituent (isolated molecules, 298.15 K, machine-learned potential, ±3 kJ/mol):

substituent: molecule, product, reaction enthalpy (kJ/mol)
nitro: O=C(CCO)C[N+](=O)[O-], O=[N+]([O-])CC(O)(O)CCO, -43
carboxy: O=C(O)CC(=O)CCO, O=C(O)CC(O)(O)CCO, -39
methoxycarbonyl: COC(=O)CC(=O)CCO, COC(=O)CC(O)(O)CCO, -37
cyano: N#CCC(=O)CCO, N#CCC(O)(O)CCO, -36
mercapto: O=C(CS)CCO, OCCC(O)(O)CS, -36
amino: NCC(=O)CCO, NCC(O)(O)CCO, -34
chloro: O=C(CCl)CCO, OCCC(O)(O)CCl, -34
bromo: O=C(CBr)CCO, OCCC(O)(O)CBr, -34
methylsulfonyl: CS(=O)(=O)CC(=O)CCO, CS(=O)(=O)CC(O)(O)CCO, -34
difluoromethyl: O=C(CCO)CC(F)F, OCCC(O)(O)CC(F)F, -33
dimethylamino: CN(C)CC(=O)CCO, CN(C)CC(O)(O)CCO, -32
methoxymethyl: COCCC(=O)CCO, COCCC(O)(O)CCO, -32
fluoro: O=C(CF)CCO, OCCC(O)(O)CF, -32
hydroxymethyl: O=C(CCO)CCO, OCCC(O)(O)CCO, -30
acetamido: CC(=O)NCC(=O)CCO, CC(=O)NCC(O)(O)CCO, -30
ethynyl: C#CCC(=O)CCO, C#CCC(O)(O)CCO, -30
hydroxy: O=C(CO)CCO, OCCC(O)(O)CO, -30
methoxy: COCC(=O)CCO, COCC(O)(O)CCO, -29
carbamoyl: NC(=O)CC(=O)CCO, NC(=O)CC(O)(O)CCO, -29
trifluoromethyl: O=C(CCO)CC(F)(F)F, OCCC(O)(O)CC(F)(F)F, -29
methylsulfinyl: CS(=O)CC(=O)CCO, CS(=O)CC(O)(O)CCO, -28
propynyl: CC#CCC(=O)CCO, CC#CCC(O)(O)CCO, -28
2-furyl: O=C(CCO)Cc1ccco1, OCCC(O)(O)Cc1ccco1, -27
vinyl: C=CCC(=O)CCO, C=CCC(O)(O)CCO, -27
cyclopropyl: O=C(CCO)CC1CC1, OCCC(O)(O)CC1CC1, -25
phenyl: O=C(CCO)Cc1ccccc1, OCCC(O)(O)Cc1ccccc1, -25
aminomethyl: NCCC(=O)CCO, NCCC(O)(O)CCO, -24
H: CC(=O)CCO, CC(O)(O)CCO, -23
acetoxy: CC(=O)OCC(=O)CCO, CC(=O)OCC(O)(O)CCO, -21
cyclobutyl: O=C(CCO)CC1CCC1, OCCC(O)(O)CC1CCC1, -20
benzyl: O=C(CCO)CCc1ccccc1, OCCC(O)(O)CCc1ccccc1, -20
ethyl: CCCC(=O)CCO, CCCC(O)(O)CCO, -20
methyl: CCC(=O)CCO, CCC(O)(O)CCO, -20
methylthio: CSCC(=O)CCO, CSCC(O)(O)CCO, -19
dihydroxyboryl: O=C(CCO)CB(O)O, OCCC(O)(O)CB(O)O, -17
2-hydroxyethyl: O=C(CCO)CCCO, OCCCC(O)(O)CCO, -17
isopropyl: CC(C)CC(=O)CCO, CC(C)CC(O)(O)CCO, -12
trimethylsilyl: C[Si](C)(C)CC(=O)CCO, C[Si](C)(C)CC(O)(O)CCO, -9
tert-butyl: CC(C)(C)CC(=O)CCO, CC(C)(C)CC(O)(O)CCO, -8